**Vibrations, calculated (gas phase, harmonic)**

CC(C)[C@@](Cl)(Nc1cocc1C#N)C(N)=O, C10H12ClN3O2:

Frequencies (harmonic, cm-1): 30, 60, 67, 76, 86, 119, 167, 169, 209, 220, 226, 239, 269, 279, 319, 362, 379, 412, 431, 436, 504, 517, 548, 564, 571, 598, 611, 626, 673, 675, 764, 765, 782, 822, 880, 894, 923, 940, 982, 1050, 1075, 1106, 1124, 1146, 1175, 1216, 1219, 1223, 1260, 1339, 1346, 1353, 1365, 1391, 1414, 1432, 1492, 1496, 1509, 1517, 1534, 1590, 1612, 1661, 1788, 2285, 3041, 3044, 3050, 3110, 3127, 3133, 3136, 3291, 3296, 3573, 3588, 3722
Zero-point energy: 5.891 eV
Entropy at 298.15 K (vibrations below 60 cm^-1 counted as 60): 535.3 J/(mol K)
Rotational constants (GHz): 0.728, 0.362, 0.307

CC(C)[C@@H](Cl)COC(=O)/C(=N\O)c1ncns1, C9H12ClN3O3S:

Frequencies (harmonic, cm-1): 17, 24, 36, 48, 62, 92, 109, 120, 148, 193, 202, 219, 227, 252, 260, 288, 307, 332, 383, 401, 418, 439, 495, 532, 550, 580, 641, 683, 701, 710, 732, 786, 823, 849, 883, 926, 935, 939, 952, 978, 1007, 1034, 1049, 1110, 1119, 1177, 1197, 1222, 1231, 1268, 1294, 1304, 1338, 1348, 1381, 1382, 1387, 1410, 1414, 1426, 1451, 1491, 1498, 1503, 1516, 1521, 1532, 1682, 1808, 3036, 3041, 3046, 3103, 3109, 3113, 3116, 3118, 3122, 3172, 3235, 3830
Zero-point energy: 5.915 eV
Entropy at 298.15 K (vibrations below 60 cm^-1 counted as 60): 572.8 J/(mol K)
Rotational constants (GHz): 0.597, 0.233, 0.184